Deprotonation enthalpies, calculated (gas phase, 298.15 K, ±2 kJ/mol):

FC(F)(F)N1CCN(S)CC1

ion formed	atom	deprotonation enthalpy (kJ/mol)
FC(F)(F)N1CCN([S-])CC1	S	1448

FN1CCN(S)CC1

ion formed	atom	deprotonation enthalpy (kJ/mol)
FN1CCN([S-])CC1	S	1450